**Geometry and vibrations, computed (gas phase, Å, at the energy minimum)**

C#C[C@H]1C[C@@H]2CN(C=O)CS[C@@H]2S1, C9H11NOS2:

24
C#C[C@H]1C[C@@H]2CN(C=O)CS[C@@H]2S1 C9H11NOS2
H 1.316 -0.167 0.835
H -2.143 -4.050 2.642
H -2.082 1.307 0.163
C 2.122 0.706 -1.863
H -1.448 -0.978 -0.144
H 0.284 -0.988 -1.964
C -0.957 -2.137 2.378
S 0.053 2.391 0.445
H 2.744 1.614 -1.881
H 0.800 -1.822 0.484
H 1.122 3.039 -1.573
S -1.304 0.561 2.299
H -1.042 0.164 -2.191
C -0.168 -0.077 -1.581
C -1.113 0.996 0.552
C -0.191 -0.910 2.189
H -0.553 2.557 -1.890
C 0.459 -0.838 0.800
H 0.552 -0.817 2.978
C -0.606 -0.278 -0.131
C -1.586 -3.156 2.512
C 0.357 2.300 -1.346
O 2.586 -0.409 -1.968
N 0.797 0.992 -1.743

Harmonic vibrations (cm^-1): 47, 54, 86, 125, 164, 200, 241, 265, 271, 316, 355, 398, 414, 429, 472, 518, 596, 642, 647, 656, 697, 708, 724, 738, 789, 844, 865, 902, 930, 962, 1022, 1024, 1044, 1078, 1111, 1166, 1178, 1182, 1208, 1240, 1273, 1292, 1308, 1313, 1336, 1345, 1386, 1408, 1426, 1463, 1474, 1481, 1489, 1752, 2169, 2989, 3027, 3042, 3050, 3074, 3078, 3099, 3124, 3130, 3131, 3463
Zero-point energy: 493 kJ/mol
Entropy at 298.15 K (vibrations below 60 cm^-1 counted as 60): 461.0 J/(mol K)
Rotational constants (GHz): 1.046, 0.493, 0.379

COc1ccc(C/C(O)=C/C(=O)O)cc1, C11H12O4:

27
COc1ccc(C/C(O)=C/C(=O)O)cc1 C11H12O4
H 5.141 0.593 2.075
C 0.048 -0.893 -0.723
C -2.432 -0.429 -0.946
C 0.473 -1.241 0.552
O -3.580 -0.895 -1.430
H 0.574 0.201 -2.495
H 3.488 0.507 2.721
H -1.547 -2.324 -0.833
C 2.514 0.002 0.272
C 1.696 -0.802 1.060
H -4.141 3.110 0.721
C -3.512 1.537 -0.043
C 2.101 0.360 -1.013
H 2.751 0.982 -1.611
C -1.284 -1.347 -1.243
C 4.167 0.129 1.955
H -1.380 1.079 0.106
O -4.642 1.247 -0.420
O 3.724 0.483 0.659
C 0.884 -0.084 -1.498
H 1.993 -1.096 2.055
H 4.264 -0.953 2.057
H -0.157 -1.865 1.172
O -3.284 2.672 0.637
H -1.253 -1.473 -2.328
C -2.331 0.740 -0.267
H -4.275 -0.240 -1.192

Harmonic vibrations (cm^-1): 25, 37, 40, 91, 131, 151, 154, 218, 238, 263, 329, 340, 359, 423, 424, 477, 506, 548, 553, 584, 603, 647, 691, 737, 768, 781, 818, 826, 841, 868, 880, 942, 946, 953, 976, 1004, 1032, 1082, 1127, 1162, 1183, 1196, 1204, 1208, 1215, 1236, 1290, 1315, 1336, 1352, 1363, 1434, 1455, 1470, 1480, 1483, 1507, 1518, 1559, 1630, 1667, 1681, 1727, 3022, 3042, 3084, 3091, 3159, 3174, 3176, 3207, 3221, 3252, 3373, 3775
Zero-point energy: 566 kJ/mol
Entropy at 298.15 K (vibrations below 60 cm^-1 counted as 60): 491.9 J/(mol K)
Rotational constants (GHz): 1.205, 0.268, 0.241

CC(=O)Nc1nc(C(=O)O)cs1, C6H6N2O3S:

18
CC(=O)Nc1nc(C(=O)O)cs1 C6H6N2O3S
H -2.017 -1.871 2.382
H -2.259 2.206 0.830
H 3.866 -0.561 -2.156
S -0.100 -1.763 0.834
C 1.966 -0.673 -1.234
C -2.906 0.836 1.934
N -0.932 0.648 0.466
C -1.774 0.053 1.377
C -1.486 -1.235 1.695
C -0.011 -0.198 0.104
H 0.905 1.107 -1.147
N 0.965 0.164 -0.803
O -2.988 2.088 1.456
O 2.051 -1.810 -0.818
O -3.682 0.402 2.739
H 3.000 0.993 -2.151
C 2.897 -0.085 -2.257
H 2.507 -0.302 -3.251

Harmonic vibrations (cm^-1): 36, 62, 73, 104, 116, 174, 189, 309, 311, 338, 394, 503, 518, 558, 584, 616, 641, 665, 682, 718, 741, 760, 820, 862, 944, 1011, 1012, 1061, 1106, 1227, 1243, 1319, 1340, 1398, 1407, 1463, 1487, 1499, 1576, 1586, 1762, 1836, 3058, 3134, 3171, 3267, 3634, 3700
Zero-point energy: 329 kJ/mol
Entropy at 298.15 K (vibrations below 60 cm^-1 counted as 60): 449.1 J/(mol K)
Rotational constants (GHz): 2.229, 0.433, 0.363

CC(C)(C)c1cc([N+](=O)[O-])cc([N+](=O)[O-])c1, C10H12N2O4:

28
CC(C)(C)c1cc([N+](=O)[O-])cc([N+](=O)[O-])c1 C10H12N2O4
H 0.501 -0.528 -1.996
H -0.387 0.405 2.117
H 0.233 1.729 -2.207
N 2.180 -2.482 -1.500
H -2.797 1.337 -1.725
C 0.610 -0.680 -0.933
C -2.118 0.563 -1.367
H 0.563 2.663 -0.745
H -2.288 1.273 1.271
N 1.163 -1.423 3.177
C 1.463 -1.678 -0.497
O 1.980 -2.224 -2.678
C -0.086 0.103 -0.006
C 1.675 -1.959 0.842
O 2.929 -3.354 -1.089
C -0.226 2.202 -1.339
H -0.889 2.989 -1.698
C -1.686 1.941 0.655
O 1.927 -2.318 3.498
H 2.342 -2.740 1.164
H -1.702 0.055 -2.236
H -2.696 -0.161 -0.793
C 0.113 -0.159 1.347
H -0.950 2.432 1.292
H -2.346 2.709 0.255
O 0.539 -0.717 3.955
C 0.978 -1.173 1.738
C -1.024 1.196 -0.501

Harmonic vibrations (cm^-1): 37, 43, 44, 93, 138, 154, 169, 200, 234, 271, 274, 312, 324, 337, 342, 363, 389, 391, 473, 489, 509, 549, 577, 605, 695, 744, 747, 768, 775, 840, 929, 933, 936, 942, 950, 959, 961, 967, 1018, 1050, 1056, 1098, 1139, 1192, 1244, 1248, 1274, 1310, 1349, 1379, 1390, 1405, 1405, 1435, 1459, 1490, 1490, 1491, 1500, 1514, 1516, 1528, 1596, 1598, 1638, 1675, 3032, 3033, 3037, 3110, 3112, 3112, 3116, 3118, 3119, 3227, 3247, 3259
Zero-point energy: 571 kJ/mol
Entropy at 298.15 K (vibrations below 60 cm^-1 counted as 60): 509.8 J/(mol K)
Rotational constants (GHz): 0.546, 0.468, 0.267

C=C(C)c1cc(CC(C)=O)n[nH]1, C9H12N2O:

24
C=C(C)c1cc(CC(C)=O)n[nH]1 C9H12N2O
C 2.345 -1.950 1.953
H -1.370 0.276 -3.623
H -0.710 -1.314 -2.246
N -0.651 -0.918 -1.327
H -1.339 2.094 -3.906
C -1.212 1.268 -3.222
H 2.329 -2.953 2.382
H 0.280 2.993 -0.962
H -0.514 1.292 1.021
C -0.410 -0.925 0.775
C -0.170 -1.466 2.147
C -0.535 0.425 0.385
C 1.248 -1.136 2.586
H 3.309 -1.490 2.146
N -0.474 -1.738 -0.276
H -0.856 3.612 -2.170
H -1.437 3.059 -0.595
C -0.890 1.485 -1.941
C -0.715 2.869 -1.390
O 1.469 -0.255 3.386
C -0.697 0.394 -0.987
H -0.312 -2.546 2.121
H -0.856 -1.021 2.864
H 2.171 -2.055 0.882

Harmonic vibrations (cm^-1): 17, 30, 42, 77, 125, 155, 167, 197, 307, 322, 356, 391, 462, 476, 506, 532, 556, 604, 638, 694, 759, 768, 812, 831, 896, 897, 942, 1005, 1019, 1024, 1034, 1048, 1072, 1135, 1155, 1196, 1240, 1267, 1306, 1353, 1397, 1408, 1427, 1464, 1467, 1476, 1481, 1486, 1488, 1505, 1508, 1598, 1695, 1775, 3041, 3043, 3068, 3105, 3116, 3133, 3139, 3151, 3165, 3238, 3266, 3685
Zero-point energy: 519 kJ/mol
Entropy at 298.15 K (vibrations below 60 cm^-1 counted as 60): 465.3 J/(mol K)
Rotational constants (GHz): 1.977, 0.491, 0.435

COC(=O)C=O, C3H4O3:

10
COC(=O)C=O C3H4O3
H -0.748 -1.608 -1.791
H 0.955 1.316 2.315
C 0.188 0.480 0.439
O -0.068 -0.686 -0.133
H -1.544 -0.046 -1.444
O 0.013 1.566 -0.053
O 0.955 -0.710 2.389
C 0.752 0.342 1.848
H 0.100 -0.066 -2.107
C -0.602 -0.587 -1.462

Harmonic vibrations (cm^-1): 84, 152, 181, 207, 332, 516, 606, 724, 868, 1014, 1061, 1186, 1221, 1347, 1377, 1482, 1499, 1505, 1778, 1796, 2999, 3070, 3154, 3192
Zero-point energy: 188 kJ/mol
Entropy at 298.15 K (vibrations below 60 cm^-1 counted as 60): 333.5 J/(mol K)
Rotational constants (GHz): 7.352, 2.770, 2.038